**Computed enthalpies of isomers (isolated molecules, 298.15 K)**

C18H23N3 (±0.3 kcal/mol)

isomer: relative enthalpy (kcal/mol)
C(#C[C@]12CCC[C@H]1CCNCC2)[C@H]1CCc2cncnc21: 3.3
C(#C[C@]12CCC[C@H]1CCNCC2)[C@@H]1CCc2cncnc21: 1.5
C(#C[C@]12CCC[C@@H]1CCNCC2)[C@H]1CCc2cncnc21: 0.4
C(#C[C@]12CCC[C@@H]1CCNCC2)[C@@H]1CCc2cncnc21: 0.0

C8H12FNO2 (±0.2 kcal/mol)

C=C[C@H](OC/C=C\CF)C(N)=O: 1.8
C=C[C@H](OC/C=C/CF)C(N)=O: 0.0

C15H18OSi (±0.7 kcal/mol)

C[Si](C)(C)c1ccc(Oc2ccccc2)cc1: 0.2
C[Si](C)(C)c1cccc(Oc2ccccc2)c1: 0.0